Calculated forces (eV/Å, ±0.009) and positions (Å), distorted molecules. Atoms in the order of the SMILES, hydrogens last

CC(=O)C/C=N/OC(C)=O:

Energy above the relaxed shape: 0.44 eV

19
forces, positions
C -3.08 -2.75 -0.07 -3.41 1.90 0.05
C -0.06 0.23 -1.23 -2.44 0.83 0.42
O 0.04 -0.67 1.67 -2.41 0.31 1.49
C 1.02 1.34 -1.06 -1.51 0.40 -0.69
C 1.70 2.03 -1.17 -0.40 -0.47 -0.20
N -1.22 -0.85 0.55 0.81 -0.09 -0.47
O -0.48 0.61 -0.56 1.72 -1.03 0.12
C -0.60 -3.60 2.57 3.03 -0.68 -0.16
C 0.62 0.01 -0.45 3.91 -1.71 0.52
O 1.04 3.19 -2.15 3.37 0.26 -0.74
H 0.63 0.06 -0.47 -4.17 1.99 0.85
H 1.29 2.59 -0.58 -2.94 2.78 -0.12
H 0.81 0.52 1.05 -3.97 1.57 -0.89
H 0.04 0.02 0.02 -2.12 -0.12 -1.44
H -0.59 -1.48 0.66 -1.08 1.34 -1.19
H -0.35 -1.46 0.93 -0.59 -1.31 0.38
H 0.21 0.11 0.04 3.66 -1.75 1.57
H -0.96 -0.08 0.30 4.98 -1.47 0.34
H -0.05 0.16 -0.06 3.70 -2.71 0.12

COC(=O)[C@H](CN)CC(F)(F)F:

Energy above the relaxed shape: 0.37 eV

22
forces, positions
C -0.81 2.29 -0.96 3.04 -0.17 -0.97
O 1.37 -0.99 1.05 1.64 0.32 -1.09
C -0.55 -0.10 0.56 0.92 -0.07 -0.03
O -0.39 0.95 -1.50 1.33 -0.72 0.93
C -0.13 -0.53 1.39 -0.52 0.45 -0.17
C -0.13 -0.73 -0.66 -0.72 1.62 0.85
N 0.12 -1.10 -1.87 -0.75 1.10 2.23
C -0.15 0.81 -0.78 -1.52 -0.68 0.10
C -2.66 1.43 0.50 -1.60 -1.64 -1.06
F 0.32 0.35 0.09 -2.07 -1.06 -2.20
F -0.43 -0.74 0.35 -2.49 -2.60 -0.80
F 2.59 -1.12 -0.63 -0.49 -2.20 -1.35
H 0.04 -0.40 0.02 3.49 0.23 -1.88
H 0.08 -1.26 0.06 3.04 -1.22 -0.91
H -0.05 -0.10 0.36 3.51 0.30 -0.13
H 0.14 0.25 -0.27 -0.67 0.82 -1.18
H -0.11 0.09 0.28 0.07 2.35 0.62
H 0.63 -0.30 0.41 -1.70 2.09 0.59
H -0.37 1.68 1.51 -0.87 1.84 2.84
H 0.06 -0.04 -0.26 0.12 0.64 2.48
H -0.04 0.00 0.28 -1.24 -1.26 0.97
H 0.50 -0.45 0.06 -2.53 -0.23 0.23

COC(=O)CC(=O)OP(=O)(O)O:

Energy above the relaxed shape: 3.29 eV

19
forces, positions
C 0.08 3.26 -6.46 2.68 0.97 -1.88
O -5.22 3.15 8.97 1.79 1.53 -1.12
C 4.29 -1.53 -7.70 0.73 0.80 -0.46
O -2.12 0.96 3.86 0.65 -0.28 -1.13
C -1.25 -1.94 0.97 -0.08 1.54 0.52
C 5.49 3.33 -0.36 -1.18 0.49 0.95
O -5.53 0.17 -0.98 -2.29 0.68 0.70
O 0.69 -0.39 0.47 -0.64 -0.53 1.55
P 0.34 -6.47 2.59 -1.34 -1.92 1.33
O -0.58 1.91 -1.13 -0.62 -2.98 2.10
O 2.14 2.70 -0.49 -1.44 -2.20 -0.22
O -0.38 1.84 -1.68 -2.82 -1.85 1.86
H 1.67 -1.28 -0.39 2.04 1.04 -2.82
H 1.06 -2.47 0.96 3.04 0.03 -1.73
H 0.31 -1.66 0.24 3.37 1.85 -2.04
H -0.69 0.95 -0.94 0.57 1.65 1.43
H 1.40 -0.34 0.83 -0.68 2.36 0.03
H -1.70 -1.35 0.19 -0.64 -1.66 -0.61
H 0.01 -0.87 1.05 -3.26 -1.17 1.28